## Reaction thermochemistry, calculated (gas phase, 298.15 K, ±3 kJ/mol)

reaction	type	reaction enthalpy (kJ/mol)	Gibbs energy of reaction (kJ/mol)	log10 K
NC(=O)C1(Cl)COC(OO)C1 + hydrogen chloride (Cl) -> NC(=O)C1COC(OO)C1 + chlorine (ClCl)	reverse of the chlorination of a saturated carbon	116	114	-20.0
NC(=O)C1COC(OO)C1Cl + hydrogen chloride (Cl) -> NC(=O)C1COC(OO)C1 + chlorine (ClCl)	reverse of the chlorination of a saturated carbon	113	111	-19.5
NC(=O)C1COC(=O)C1 + water (O) -> NC(=O)C1COC(OO)C1	reverse of the loss of water from the hydroperoxide	296	344	-60.2
CC1COC(OO)C1 + formamide (NC=O) -> NC(=O)C1COC(OO)C1 + methane (C)	reverse of the exchange of groups with methane	-34	-23	4.1
ammonia (N) + O=C(O)C1COC([N+](=O)[O-])C1 -> NC(=O)C1COC([N+](=O)[O-])C1 + water (O)	reverse of the hydrolysis of the C(=O)-N bond	-8	-10	1.7
NC(=O)C1(Cl)COC([N+](=O)[O-])C1 + hydrogen chloride (Cl) -> NC(=O)C1COC([N+](=O)[O-])C1 + chlorine (ClCl)	reverse of the chlorination of a saturated carbon	116	109	-19.2
CC1COC([N+](=O)[O-])C1 + formamide (NC=O) -> NC(=O)C1COC([N+](=O)[O-])C1 + methane (C)	reverse of the exchange of groups with methane	-32	-24	4.2
NC(=O)C1COC(N)C1 + 2 water (O) -> NC(=O)C1COC([N+](=O)[O-])C1 + 3 hydrogen ([H][H])	reverse of the reduction of the nitro group with hydrogen	451	434	-76.0
NC1CC(Cl)(Br)CO1 + hydrogen chloride (Cl) -> NC1CC(Br)CO1 + chlorine (ClCl)	reverse of the chlorination of a saturated carbon	113	111	-19.4
NC1CC(Cl)CO1 + hydrogen bromide (Br) -> NC1CC(Br)CO1 + hydrogen chloride (Cl)	reverse of the exchange of bromine for chlorine	-7	-7	1.2
NC1(Cl)CC(Br)CO1 + hydrogen chloride (Cl) -> NC1CC(Br)CO1 + chlorine (ClCl)	reverse of the chlorination of a saturated carbon	143	142	-24.8
NC1C=CCO1 + hydrogen bromide (Br) -> NC1CC(Br)CO1	reverse of the loss of hydrogen bromide	-67	-20	3.6